## Computed conformers of Cc1ccc([C@@H]2CCC=C2C2CCC2)cc1 (isolated molecules, atoms numbered as in the SMILES, hydrogens last, ±0.004 eV)

conformer: shape | energy above the lowest (eV)
- 1: C4-C5-C6-C7 66°; C9-C10-C11-C12 8° | 0.000
- 2: C4-C5-C6-C7 64°; C9-C10-C11-C12 10° | 0.001
- 3: C4-C5-C6-C7 -121°; C9-C10-C11-C12 11° | 0.014
- 4: C4-C5-C6-C7 -119°; C9-C10-C11-C12 -112° | 0.019
- 5: C4-C5-C6-C7 -117°; C9-C10-C11-C12 136° | 0.041